Reaction enthalpies from bond strengths, calculated (isolated molecules, 298.15 K, bond dissociation enthalpies in kcal/mol, machine-learned potential, ±0.5 kcal/mol)

CN(C)CC(=N)C(N)=O + hydrogen, [H][H] → formamide, NC=O + CN(C)CC=N
Broken: C-C in CN(C)CC(=N)C(N)=O 88.5, H-H in hydrogen, [H][H] 104.1
Formed: C-H in formamide, NC=O 93.8, C-H in CN(C)CC=N 95.6
ΔH = 192.6 - 189.4 = 3.2 kcal/mol